Computed forces (±0.009 eV/Å), one bond to hydrogen stretched or pressed. Atoms in the order of the SMILES, hydrogens last

molecule                         bond    relaxed length (Å)  length (Å)  force on H, away from its neighbour (eV/Å)  energy above the relaxed shape (eV)
N#CC[C@H]1[C@@H]2C=CC=C[C@@H]21  C6–H15  1.082               1.405       -4.710                                      1.034
C=CCC(=O)NCC(F)F                 C3–H14  1.091               0.960       6.320                                       0.362
C=C(/C=C\c1cccs1)N(C)C           C1–H13  1.078               0.949       6.790                                       0.387